**Proton affinities (computed, gas phase, 298.15 K, ±0.5 kcal/mol)**

SCNc1cccc(Cl)c1

ion formed	atom	proton affinity (kcal/mol)
SC[NH2+]c1cccc(Cl)c1	N	210.7

SCNc1ccccc1

ion formed	atom	proton affinity (kcal/mol)
SC[NH2+]c1ccccc1	N	214.7